**Electron affinities of radicals, calculated (isolated molecules, 298.15 K, ±1.9 kJ/mol)**

radical            anion               electron affinity (kJ/mol)
O=C[CH]c1cnc[nH]1  O=C[CH-]c1cnc[nH]1  208.7
O=C[CH]c1ccccn1    O=C[CH-]c1ccccn1    228.0
O=C[CH]c1nnc[nH]1  O=C[CH-]c1nnc[nH]1  260.3
O=CCC1=CN=C[N]1    O=CCc1cnc[n-]1      281.2
O=CCC1=NN=C[N]1    O=CCc1nnc[n-]1      355.0